Enthalpies of isomers of C8H9NO3Si, computed (gas phase, 298.15 K, ±0.2 kcal/mol)

isomer: ΔH relative to the lowest isomer listed (kcal/mol)
O=[N+]([O-])c1ccc([C@H]2O[C@@H]2[SiH3])cc1: 0.0
O=[N+]([O-])c1ccc([C@H]2O[C@H]2[SiH3])cc1: 1.2